## Computed bond lengths and angles (gas phase, atoms numbered as in the SMILES, hydrogens last)

### CCN1C[C@@H](/C=N/O)[C@H]2CCCCO[C@@H]2C1

bond	length (Å)
C1-C2	1.518
C2-N3	1.455
N3-C4	1.453
C4-C5	1.542
C5-C6	1.493
C6=N7	1.273
N7-O8	1.405
C5-C9	1.547
C9-C10	1.526
C10-C11	1.527
C11-C12	1.524
C12-C13	1.520
C13-O14	1.420
O14-C15	1.416
C15-C16	1.533
C16-N3	1.463
C15-C9	1.524

angle	value (degrees)
C1-C2-N3	112.4
C2-N3-C4	111.5
C2-N3-C16	111.6
C4-N3-C16	109.7
N3-C4-C5	110.2
C4-C5-C6	109.7
C4-C5-C9	110.0
C6-C5-C9	112.5
C5-C6-N7	119.6
C6-N7-O8	110.6
C5-C9-C10	113.4
C5-C9-C15	106.6
C10-C9-C15	114.2
C9-C10-C11	112.6

### CCN1C[C@@H](/C=N/O)[C@H]2CCCCO[C@H]2C1

bond	length (Å)
C1-C2	1.518
C2-N3	1.458
N3-C4	1.457
C4-C5	1.519
C5-C6	1.493
C6=N7	1.272
N7-O8	1.406
C5-C9	1.541
C9-C10	1.533
C10-C11	1.529
C11-C12	1.526
C12-C13	1.521
C13-O14	1.418
O14-C15	1.416
C15-C16	1.520
C16-N3	1.453
C15-C9	1.532

angle	value (degrees)
C1-C2-N3	113.2
C2-N3-C4	111.8
C2-N3-C16	109.8
C4-N3-C16	109.5
N3-C4-C5	108.9
C4-C5-C6	113.8
C4-C5-C9	112.0
C6-C5-C9	110.5
C5-C6-N7	121.2
C6-N7-O8	110.4
C5-C9-C10	114.7
C5-C9-C15	107.5
C10-C9-C15	112.6
C9-C10-C11	111.6

### CCN1C[C@@H](/C=N\O)[C@@H]2CCCCO[C@@H]2C1

bond	length (Å)
C1-C2	1.518
C2-N3	1.456
N3-C4	1.450
C4-C5	1.526
C5-C6	1.496
C6=N7	1.276
N7-O8	1.406
C5-C9	1.535
C9-C10	1.536
C10-C11	1.529
C11-C12	1.528
C12-C13	1.519
C13-O14	1.417
O14-C15	1.418
C15-C16	1.519
C16-N3	1.451
C15-C9	1.527

angle	value (degrees)
C1-C2-N3	113.3
C2-N3-C4	112.1
C2-N3-C16	110.0
C4-N3-C16	109.6
N3-C4-C5	110.4
C4-C5-C6	109.1
C4-C5-C9	111.2
C6-C5-C9	110.1
C5-C6-N7	128.9
C6-N7-O8	112.0
C5-C9-C10	110.2
C5-C9-C15	110.1
C10-C9-C15	113.6
C9-C10-C11	116.3

### CCN1C[C@@H](F)[C@@](O)(C(=O)NC(=O)O)[C@@H]1F

bond	length (Å)
C1-C2	1.523
C2-N3	1.445
N3-C4	1.451
C4-C5	1.522
C5-F6	1.376
C5-C7	1.538
C7-O8	1.400
C7-C9	1.527
C9=O10	1.224
C9-N11	1.354
N11-C12	1.416
C12=O13	1.195
C12-O14	1.321
C7-C15	1.536
C15-F16	1.463
C15-N3	1.368

angle	value (degrees)
C1-C2-N3	113.7
C2-N3-C4	121.6
C2-N3-C15	122.9
C4-N3-C15	114.4
N3-C4-C5	102.9
C4-C5-F6	112.3
C4-C5-C7	105.0
F6-C5-C7	112.0
C5-C7-O8	113.6
C5-C7-C9	109.9
C5-C7-C15	100.8
O8-C7-C9	108.9
O8-C7-C15	113.5
C9-C7-C15	110.0

### CCN1C[C@@H](F)[C@](O)(C(=O)NC(=O)O)[C@@H]1F

bond	length (Å)
C1-C2	1.516
C2-N3	1.456
N3-C4	1.453
C4-C5	1.513
C5-F6	1.386
C5-C7	1.526
C7-O8	1.411
C7-C9	1.526
C9=O10	1.221
C9-N11	1.358
N11-C12	1.416
C12=O13	1.196
C12-O14	1.320
C7-C15	1.540
C15-F16	1.388
C15-N3	1.421

angle	value (degrees)
C1-C2-N3	112.1
C2-N3-C4	115.5
C2-N3-C15	116.9
C4-N3-C15	110.8
N3-C4-C5	102.1
C4-C5-F6	112.1
C4-C5-C7	102.6
F6-C5-C7	109.5
C5-C7-O8	110.5
C5-C7-C9	112.7
C5-C7-C15	102.8
O8-C7-C9	112.0
O8-C7-C15	105.9
C9-C7-C15	112.4